# Calculated electron affinities of radicals (isolated molecules, 298.15 K, from a machine-learned potential, ±2 kJ/mol)

radical: anion | electron affinity (kJ/mol)
C#CC1[CH]C(=O)N(C)C1: C#CC1[CH-]C(=O)N(C)C1 | 169.4
[CH2]C(=O)CCN(C)C=O: [CH2-]C(=O)CCN(C)C=O | 215.4
CC(=O)[CH]CN(C)C=O: CC(=O)[CH-]CN(C)C=O | 225.7
[C]#CC1CC(=O)N(C)C1: [C-]#CC1CC(=O)N(C)C1 | 316.4